Computed bond lengths and angles (gas phase, atoms numbered as in the SMILES, hydrogens last)

C=C(NN)[C@@H]1CN[C@H](CCO)[C@H]1CCO:

bond: length (Å)
C1=C2: 1.345
C2-N3: 1.384
N3-N4: 1.407
C2-C5: 1.506
C5-C6: 1.533
C6-N7: 1.461
N7-C8: 1.471
C8-C9: 1.520
C9-C10: 1.512
C10-O11: 1.427
C8-C12: 1.544
C12-C13: 1.524
C13-C14: 1.519
C14-O15: 1.421
C12-C5: 1.553
C1-H16: 1.079
C1-H17: 1.078
N3-H18: 1.011
N4-H19: 1.018
N4-H20: 1.012
C5-H21: 1.089
C6-H22: 1.098
C6-H23: 1.090
N7-H24: 1.012
C8-H25: 1.097
C9-H26: 1.093
C9-H27: 1.091
C10-H28: 1.092
C10-H29: 1.094
O11-H30: 0.958
C12-H31: 1.090
C13-H32: 1.095
C13-H33: 1.095
C14-H34: 1.089
C14-H35: 1.094
O15-H36: 0.959

angle: value (degrees)
C1-C2-N3: 124.3
C1-C2-C5: 121.6
N3-C2-C5: 114.1
C2-N3-N4: 119.8
C2-C5-C6: 112.5
C2-C5-C12: 113.1
C6-C5-C12: 102.8
C5-C6-N7: 102.4
C6-N7-C8: 105.1
N7-C8-C9: 111.4
N7-C8-C12: 104.1
C9-C8-C12: 113.5
C8-C9-C10: 113.1
C9-C10-O11: 108.3

C=C/C=N/C(C)=O:

bond: length (Å)
C1=C2: 1.337
C2-C3: 1.453
C3=N4: 1.278
N4-C5: 1.420
C5-C6: 1.499
C5=O7: 1.209
C1-H8: 1.079
C1-H9: 1.082
C2-H10: 1.081
C3-H11: 1.093
C6-H12: 1.089
C6-H13: 1.089
C6-H14: 1.084

angle: value (degrees)
C1-C2-C3: 121.3
C2-C3-N4: 121.4
C3-N4-C5: 115.6
N4-C5-C6: 113.2
N4-C5-O7: 122.6
C6-C5-O7: 124.1

COCC[C@@H](CO)OC(C)=O:

bond: length (Å)
C1-O2: 1.414
O2-C3: 1.421
C3-C4: 1.514
C4-C5: 1.524
C5-C6: 1.521
C6-O7: 1.408
C5-O8: 1.445
O8-C9: 1.346
C9-C10: 1.500
C9=O11: 1.205
C1-H12: 1.093
C1-H13: 1.086
C1-H14: 1.093
C3-H15: 1.096
C3-H16: 1.094
C4-H17: 1.092
C4-H18: 1.090
C5-H19: 1.090
C6-H20: 1.095
C6-H21: 1.088
O7-H22: 0.967
C10-H23: 1.087
C10-H24: 1.084
C10-H25: 1.088

angle: value (degrees)
C1-O2-C3: 111.5
O2-C3-C4: 110.4
C3-C4-C5: 115.9
C4-C5-C6: 115.9
C4-C5-O8: 108.0
C6-C5-O8: 104.5
C5-C6-O7: 112.3
C5-O8-C9: 116.3
O8-C9-C10: 110.8
O8-C9-O11: 123.8
C10-C9-O11: 125.4